## Conformers, calculated (isolated molecules, atoms numbered as in the SMILES, hydrogens last, machine-learned potential, ±0.004 eV)

### C=CN[C@H](C=C)C(N)=O

conformer	shape	energy above the lowest (eV)
1	C1-C2-N3-C4 16°; C2-N3-C4-C5 -85°; N3-C4-C5-C6 132°; N3-C4-C7-N8 167°; C4-C7-N8-H18 -179°; hydrogen bond N3-H···O9 2.08 Å	0.000
2	C1-C2-N3-C4 -16°; C2-N3-C4-C5 -164°; N3-C4-C5-C6 124°; N3-C4-C7-N8 33°; C4-C7-N8-H18 -173°	0.029
3	C1-C2-N3-C4 -16°; C2-N3-C4-C5 -163°; N3-C4-C5-C6 -12°; N3-C4-C7-N8 28°; C4-C7-N8-H18 -176°	0.030
4	C1-C2-N3-C4 149°; C2-N3-C4-C5 -86°; N3-C4-C5-C6 12°; N3-C4-C7-N8 -10°; C4-C7-N8-H18 -173°	0.084
5	C1-C2-N3-C4 -11°; C2-N3-C4-C5 -83°; N3-C4-C5-C6 10°; N3-C4-C7-N8 -13°; C4-C7-N8-H18 -8°	0.096

### N[C@H]1SCOC[C@]1(N)/N=C\c1cccc2nc[nH]c12

conformer	shape	energy above the lowest (eV)
1	H20-N1-C2-S3 177°; C6-C7-N8-H27 170°; C6-C7-N9-C10 42°; N9-C10-C11-C12 -145°; N1 on C2 equatorial; N8 on C7 axial; N9 on C7 equatorial; hydrogen bond N18-H···N8 1.81 Å	0.000
2	H20-N1-C2-S3 -56°; C6-C7-N8-H27 -177°; C6-C7-N9-C10 42°; N9-C10-C11-C12 -147°; N1 on C2 equatorial; N8 on C7 axial; N9 on C7 equatorial; hydrogen bond N18-H···N8 1.83 Å	0.077
3	H20-N1-C2-S3 44°; C6-C7-N8-H27 39°; C6-C7-N9-C10 127°; N9-C10-C11-C12 -131°; N1 on C2 equatorial; N8 on C7 axial; N9 on C7 equatorial; hydrogen bond N8-H···O5 2.30 Å; hydrogen bond N18-H···N1 1.93 Å	0.136
4	H20-N1-C2-S3 -38°; C6-C7-N8-H27 172°; C6-C7-N9-C10 119°; N9-C10-C11-C12 -122°; N1 on C2 equatorial; N8 on C7 axial; N9 on C7 equatorial; hydrogen bond N18-H···N1 2.04 Å	0.143
5	H20-N1-C2-S3 -75°; C6-C7-N8-H27 74°; C6-C7-N9-C10 77°; N9-C10-C11-C12 -112°; N1 on C2 equatorial; N8 on C7 axial; N9 on C7 equatorial	0.230

### N[C@H]1SCOC[C@@]1(N)/N=C/c1cccc2nc[nH]c12

conformer	shape	energy above the lowest (eV)
1	H20-N1-C2-S3 65°; C6-C7-N8-H27 -172°; C6-C7-N9-C10 -118°; N9-C10-C11-C12 -178°; N1 on C2 equatorial; N8 on C7 equatorial; N9 on C7 axial; hydrogen bond N18-H···N9 2.23 Å	0.000
2	H20-N1-C2-S3 63°; C6-C7-N8-H27 -45°; C6-C7-N9-C10 -103°; N9-C10-C11-C12 179°; N1 on C2 equatorial; N8 on C7 equatorial; N9 on C7 axial; hydrogen bond N18-H···N9 2.23 Å	0.003
3	H20-N1-C2-S3 57°; C6-C7-N8-H27 -72°; C6-C7-N9-C10 -137°; N9-C10-C11-C12 178°; N1 on C2 axial; N8 on C7 axial; N9 on C7 equatorial; hydrogen bond N18-H···N9 2.28 Å	0.025
4	H20-N1-C2-S3 -60°; C6-C7-N8-H27 45°; C6-C7-N9-C10 -123°; N9-C10-C11-C12 -165°; N1 on C2 axial; N8 on C7 axial; N9 on C7 equatorial; hydrogen bond N18-H···N9 2.25 Å	0.128
5	H20-N1-C2-S3 -77°; C6-C7-N8-H27 -59°; C6-C7-N9-C10 -93°; N9-C10-C11-C12 177°; N1 on C2 equatorial; N8 on C7 equatorial; N9 on C7 axial; hydrogen bond N18-H···N9 2.23 Å	0.166

### C=C/C=C(/CC)C(=O)P(C)C

conformer	shape	energy above the lowest (eV)
1	C1-C2-C3-C4 -176°; C3-C4-C5-C6 -116°; C3-C4-C7-O8 -142°; C4-C7-P9-C10 46°	0.000
2	C1-C2-C3-C4 -178°; C3-C4-C5-C6 114°; C3-C4-C7-O8 -45°; C4-C7-P9-C10 -59°	0.001
3	C1-C2-C3-C4 -176°; C3-C4-C5-C6 0°; C3-C4-C7-O8 -143°; C4-C7-P9-C10 47°	0.036
4	C1-C2-C3-C4 -178°; C3-C4-C5-C6 -83°; C3-C4-C7-O8 -50°; C4-C7-P9-C10 -173°	0.082

### COCC=C=O

conformer	shape	energy above the lowest (eV)
1	C1-O2-C3-C4 -71°; O2-C3-C4-C5 108°	0.000
2	C1-O2-C3-C4 -178°; O2-C3-C4-C5 -106°	0.037
3	C1-O2-C3-C4 67°; O2-C3-C4-C5 95°	0.038

### COC[C@H]1COC(=O)[C@H]1O

conformer	shape	energy above the lowest (eV)
1	C1-O2-C3-C4 179°; O2-C3-C4-C5 64°; C7-C9-O10-H20 -27°	0.000
2	C1-O2-C3-C4 -175°; O2-C3-C4-C5 -52°; C7-C9-O10-H20 -17°; hydrogen bond O10-H···O8 2.28 Å	0.026
3	C1-O2-C3-C4 85°; O2-C3-C4-C5 63°; C7-C9-O10-H20 -26°	0.073
4	C1-O2-C3-C4 -178°; O2-C3-C4-C5 62°; C7-C9-O10-H20 -57°	0.091
5	C1-O2-C3-C4 177°; O2-C3-C4-C5 174°; C7-C9-O10-H20 -60°	0.112